## Computed bonds broken and formed (gas phase, 298.15 K, bond dissociation enthalpies in kJ/mol, ±2 kJ/mol)

CNC(=O)Cc1ccncc1 + hydrogen chloride (Cl) -> chloromethane (CCl) + NC(=O)Cc1ccncc1
Broken: C-N in CNC(=O)Cc1ccncc1 401, Cl-H in hydrogen chloride (Cl) 431
Formed: C-Cl in chloromethane (CCl) 350, N-H in NC(=O)Cc1ccncc1 469
ΔH = 832 - 819 = 13 kJ/mol